Calculated bond strengths (isolated molecules, 298.15 K, machine-learned potential, ±0.5 kcal/mol)

C#CCP(=O)(OC)OC:

bond: radicals formed | bond dissociation enthalpy (kcal/mol)
C-C: [C]#C + [CH2]P(=O)(OC)OC | 124.2
C-P: C#C[CH2] + CO[P](=O)OC | 79.5
O-P: C#CC[P](=O)OC + methoxy radical (C[O]) | 110.1
C-O: C#CCP([O])(=O)OC + methyl radical ([CH3]) | 91.0
C-H: [C]#CCP(=O)(OC)OC + hydrogen atom ([H]) | 133.7
C-H: C#C[CH]P(=O)(OC)OC + hydrogen atom ([H]) | 90.0
C-H: C#CCP(=O)(O[CH2])OC + hydrogen atom ([H]) | 99.6

C=CCOP(C)(=O)OC:

C-C: vinyl radical ([CH]=C) + [CH2]OP(C)(=O)OC | 99.3
C-O: allyl radical ([CH2]C=C) + COP(C)([O])=O | 76.6
O-P: C=CC[O] + CO[P](C)=O | 110.4
C-P: C=CCO[P](=O)OC + methyl radical ([CH3]) | 93.7
O-P: C=CCO[P](C)=O + methoxy radical (C[O]) | 110.2
C-O: C=CCOP(C)([O])=O + methyl radical ([CH3]) | 90.0
C-H: [CH]=CCOP(C)(=O)OC + hydrogen atom ([H]) | 112.0
C-H: C=[C]COP(C)(=O)OC + hydrogen atom ([H]) | 108.9
C-H: C=C[CH]OP(C)(=O)OC + hydrogen atom ([H]) | 82.2
C-H: [CH2]P(=O)(OC)OCC=C + hydrogen atom ([H]) | 103.5
C-H: [CH2]OP(C)(=O)OCC=C + hydrogen atom ([H]) | 98.9

CCCOP(C)(=O)OC:

C-C: methyl radical ([CH3]) + [CH2]COP(C)(=O)OC | 90.8
C-C: ethyl radical ([CH2]C) + [CH2]OP(C)(=O)OC | 89.1
C-O: [CH2]CC + COP(C)([O])=O | 92.4
O-P: CCC[O] + CO[P](C)=O | 110.4
C-P: CCCO[P](=O)OC + methyl radical ([CH3]) | 93.9
O-P: CCCO[P](C)=O + methoxy radical (C[O]) | 110.1
C-O: CCCOP(C)([O])=O + methyl radical ([CH3]) | 89.5
C-H: [CH2]CCOP(C)(=O)OC + hydrogen atom ([H]) | 101.3
C-H: C[CH]COP(C)(=O)OC + hydrogen atom ([H]) | 99.3
C-H: CC[CH]OP(C)(=O)OC + hydrogen atom ([H]) | 97.5
C-H: [CH2]P(=O)(OC)OCCC + hydrogen atom ([H]) | 103.7
C-H: [CH2]OP(C)(=O)OCCC + hydrogen atom ([H]) | 98.7

COCOP(C)(=O)OC:

C-O: methyl radical ([CH3]) + COP(C)(=O)OC[O] | 82.9
C-O: methoxy radical (C[O]) + [CH2]OP(C)(=O)OC | 91.2
C-O: [CH2]OC + COP(C)([O])=O | 94.7
O-P: COC[O] + CO[P](C)=O | 109.5
C-P: COCO[P](=O)OC + methyl radical ([CH3]) | 95.0
O-P: COCO[P](C)=O + methoxy radical (C[O]) | 111.5
C-O: COCOP(C)([O])=O + methyl radical ([CH3]) | 92.5
C-H: [CH2]OCOP(C)(=O)OC + hydrogen atom ([H]) | 97.9
C-H: CO[CH]OP(C)(=O)OC + hydrogen atom ([H]) | 99.0
C-H: [CH2]P(=O)(OC)OCOC + hydrogen atom ([H]) | 103.9
C-H: [CH2]OP(C)(=O)OCOC + hydrogen atom ([H]) | 99.8

COP(=O)(CBr)OC:

C-O: methyl radical ([CH3]) + COP([O])(=O)CBr | 91.0
O-P: methoxy radical (C[O]) + CO[P](=O)CBr | 110.0
C-P: CO[P](=O)OC + [CH2]Br | 88.2
C-Br: [CH2]P(=O)(OC)OC + bromine atom ([Br]) | 67.7
C-H: [CH2]OP(=O)(CBr)OC + hydrogen atom ([H]) | 99.6
C-H: COP(=O)([CH]Br)OC + hydrogen atom ([H]) | 97.3

COP(=O)(CC=O)OC:

C-O: methyl radical ([CH3]) + COP([O])(=O)CC=O | 91.6
O-P: methoxy radical (C[O]) + CO[P](=O)CC=O | 109.9
C-P: CO[P](=O)OC + [CH2]C=O | 84.0
C-C: [CH2]P(=O)(OC)OC + formyl radical ([CH]=O) | 83.1
C-H: [CH2]OP(=O)(CC=O)OC + hydrogen atom ([H]) | 99.7
C-H: COP(=O)([CH]C=O)OC + hydrogen atom ([H]) | 96.3
C-H: COP(=O)(C[C]=O)OC + hydrogen atom ([H]) | 90.6

COP(=O)(CCF)OC:

C-O: methyl radical ([CH3]) + COP([O])(=O)CCF | 90.3
O-P: methoxy radical (C[O]) + CO[P](=O)CCF | 110.1
C-P: CO[P](=O)OC + [CH2]CF | 91.9
C-C: [CH2]P(=O)(OC)OC + [CH2]F | 91.8
C-F: [CH2]CP(=O)(OC)OC + fluorine atom ([F]) | 111.8
C-H: [CH2]OP(=O)(CCF)OC + hydrogen atom ([H]) | 98.9
C-H: COP(=O)([CH]CF)OC + hydrogen atom ([H]) | 100.4
C-H: COP(=O)(C[CH]F)OC + hydrogen atom ([H]) | 99.4

COP(=O)(CCO)OC:

C-O: methyl radical ([CH3]) + COP([O])(=O)CCO | 91.2
O-P: methoxy radical (C[O]) + CO[P](=O)CCO | 110.2
C-P: CO[P](=O)OC + [CH2]CO | 95.0
C-C: [CH2]P(=O)(OC)OC + [CH2]O | 90.1
C-O: [CH2]CP(=O)(OC)OC + hydroxyl radical ([OH]) | 96.7
C-H: [CH2]OP(=O)(CCO)OC + hydrogen atom ([H]) | 100.1
C-H: COP(=O)([CH]CO)OC + hydrogen atom ([H]) | 99.6
C-H: COP(=O)(C[CH]O)OC + hydrogen atom ([H]) | 94.0
O-H: COP(=O)(CC[O])OC + hydrogen atom ([H]) | 108.3